Molecules in contact, calculated (gas phase, best geometry found, against the relaxed molecules far apart, from a machine-learned potential, ±0.4 kJ/mol):

pair	binding energy (kJ/mol)	closest contact
NC(=S)CCF with Cl	29	S···H 2.26 Å